Reaction thermochemistry (computed, isolated molecules, 298.15 K, ±0.7 kcal/mol)

reaction,heat of reaction (kcal/mol),Gibbs energy of reaction (kcal/mol)
O=C(CS)NC[SiH3] + ClCl = O=C(NC[SiH3])C(S)Cl + Cl,-25.3,-24.6
O=C(CS)NC[SiH3] + C = CCS + O=CNC[SiH3],8.9,6.7
O=C(CS)NCc1ccccc1 + ClCl = O=C(NCc1ccccc1)C(S)Cl + Cl,-25.2,-24.3
O=C(CS)NCc1ccccc1 + O[N+](=O)[O-] = O=C(CS)NCc1ccc([N+](=O)[O-])cc1 + O,-30.5,-28.9